Calculated tautomers (gas phase, 298.15 K, machine-learned potential, ±0.6 kcal/mol)

tautomer A,tautomer B,ΔH (A to B) (kcal/mol),ΔG (A to B) (kcal/mol),B at equilibrium (%)
CSc1csc(=O)[nH]1,CSc1csc(O)n1,6.2,6.4,<1
NC(CB(O)O)=[N+]([O-])O,NC(CB(O)O)[N+](=O)[O-],-7.3,-7.3,>99
CC(C)C=C(O)c1cccc(C(=O)O)c1,CC(C)CC(=O)c1cccc(C(=O)O)c1,-11.1,-10.8,>99
CS(=O)(=O)C1CNC(COc2nc(=N)[nH]o2)C1,CS(=O)(=O)C1CNC(COc2nc(N)no2)C1,-18.3,-18.6,>99
O=C1OC(=CO)CC1c1ccccc1,O=CC1CC(c2ccccc2)C(=O)O1,-5.2,-5.6,>99
OC=C1CC(c2ccccc2)=C(O)O1,O=CC1CC(c2ccccc2)C(=O)O1,-24.1,-24.1,>99
O=CC1CC(c2ccccc2)=C(O)O1,O=CC1CC(c2ccccc2)C(=O)O1,-18.1,-17.9,>99
C=C(O)c1cccc(S(=O)(=O)NCC)c1,CCNS(=O)(=O)c1cccc(C(C)=O)c1,-11.7,-12.1,>99
CS(=O)(=O)C=C(O)c1conn1,CS(=O)(=O)CC(=O)c1conn1,-2.3,-2.9,>99
COC(=O)c1ccc(C(=N)O)nc1,COC(=O)c1ccc(C(N)=O)nc1,-11.7,-12.3,>99
NCC(O)=NC=[N+]([O-])O,NCC(=O)NC[N+](=O)[O-],-20.8,-21.5,>99
NCC(O)=NC[N+](=O)[O-],NCC(=O)NC[N+](=O)[O-],-13.9,-14.3,>99
N=CC(O)NC[N+](=O)[O-],NCC(=O)NC[N+](=O)[O-],-22.8,-23.2,>99
NC=C(O)NC[N+](=O)[O-],NCC(=O)NC[N+](=O)[O-],-21.3,-21.6,>99
C#CCNC(=C(O)O)c1ccc(C#N)cc1,C#CCNC(C(=O)O)c1ccc(C#N)cc1,-17.5,-17.9,>99
NCC=C(O)OP(=O)(O)O,NCCC(=O)OP(=O)(O)O,-16.7,-17.6,>99
CC(O)=NCNc1cccc(Br)c1,CC(=O)NCNc1cccc(Br)c1,-13.4,-14.3,>99
C=C(O)NCNc1cccc(Br)c1,CC(=O)NCNc1cccc(Br)c1,-26.4,-27.0,>99